Computed conformers of CCO[C@@H]1CCCCC[C@H]1C(C)(C)C (gas phase, atoms numbered as in the SMILES, hydrogens last, from a machine-learned potential, ±0.1 kcal/mol)

| conformer | shape | energy above the lowest (kcal/mol) |
| --- | --- | --- |
| 1 | C1-C2-O3-C4 -174°; C2-O3-C4-C5 -72°; C9-C10-C11-C12 176° | 0.00 |
| 2 | C1-C2-O3-C4 -180°; C2-O3-C4-C5 -83°; C9-C10-C11-C12 -69° | 0.15 |
| 3 | C1-C2-O3-C4 -67°; C2-O3-C4-C5 -60°; C9-C10-C11-C12 176° | 1.75 |
| 4 | C1-C2-O3-C4 175°; C2-O3-C4-C5 -88°; C9-C10-C11-C12 -161° | 2.13 |
| 5 | C1-C2-O3-C4 -173°; C2-O3-C4-C5 -81°; C9-C10-C11-C12 74° | 2.18 |